Bond lengths and angles (computed, isolated molecules, atoms numbered as in the SMILES, hydrogens last)

**N[C@H]1CCC=C[C@@H]1B(O)O**

bond: length (Å)
N1-C2: 1.471
C2-C3: 1.523
C3-C4: 1.525
C4-C5: 1.501
C5=C6: 1.335
C6-C7: 1.505
C7-B8: 1.592
B8-O9: 1.365
B8-O10: 1.356
C7-C2: 1.532

angle: value (degrees)
N1-C2-C3: 114.1
N1-C2-C7: 109.0
C3-C2-C7: 110.6
C2-C3-C4: 110.7
C3-C4-C5: 111.3
C4-C5-C6: 123.4
C5-C6-C7: 123.8
C6-C7-B8: 113.4
C6-C7-C2: 111.2
B8-C7-C2: 112.4
C7-B8-O9: 118.8
C7-B8-O10: 121.6
O9-B8-O10: 119.5

**N[C@H]1CCC=C[C@H]1Br**

bond: length (Å)
N1-C2: 1.453
C2-C3: 1.525
C3-C4: 1.526
C4-C5: 1.499
C5=C6: 1.336
C6-C7: 1.488
C7-Br8: 1.987
C7-C2: 1.520

angle: value (degrees)
N1-C2-C3: 116.4
N1-C2-C7: 110.6
C3-C2-C7: 110.1
C2-C3-C4: 110.3
C3-C4-C5: 111.8
C4-C5-C6: 123.7
C5-C6-C7: 122.6
C6-C7-Br8: 107.7
C6-C7-C2: 112.7
Br8-C7-C2: 111.0